Computed conformers of C#C[P@@H]CF (gas phase, atoms numbered as in the SMILES, hydrogens last, machine-learned potential, ±0.1 kcal/mol)

conformer	shape	relative energy (kcal/mol)
1	C2-P3-C4-F5 54°	0.00
2	C2-P3-C4-F5 179°	0.82